Computed conformers of C[C@]1(N)SC[C@H]2CC[C@H]([N+](=O)[O-])C[C@@H]21 (isolated molecules, atoms numbered as in the SMILES, hydrogens last, ±0.4 kJ/mol)

conformer: shape | relative energy (kJ/mol)
1: C1-C2-N3-H18 -167°; C8-C9-N10-O11 -66°; C5 on C6 equatorial; N10 on C9 equatorial; C2 on C14 equatorial | 0.0
2: C1-C2-N3-H18 58°; C8-C9-N10-O11 -60°; C5 on C6 equatorial; N10 on C9 equatorial; C2 on C14 equatorial | 10.4
3: C1-C2-N3-H18 -166°; C8-C9-N10-O11 -102° | 26.7